**Conformers, computed (isolated molecules, atoms numbered as in the SMILES, hydrogens last, ±0.004 eV)**

**NS(=O)(=O)[C@@H]1[C@@H]2CCOCCC[C@@H]2[C@@H]1S(=O)(=O)N[C@@H]1C[C@H]1B(O)O**

conformer,shape,energy above the lowest (eV)
1,H25-N1-S2-O3 100°; N1-S2-C5-C6 56°; C13-C14-S15-O16 52°; C14-S15-N18-C19 77°; S15-N18-C19-C20 141°; hydrogen bond N1-H···O17 2.01 Å,0.000
2,H25-N1-S2-O3 -30°; N1-S2-C5-C6 52°; C13-C14-S15-O16 66°; C14-S15-N18-C19 -65°; S15-N18-C19-C20 161°; hydrogen bond N1-H···O17 1.99 Å; hydrogen bond N18-H···O4 2.08 Å,0.021
3,H25-N1-S2-O3 104°; N1-S2-C5-C6 54°; C13-C14-S15-O16 168°; C14-S15-N18-C19 59°; S15-N18-C19-C20 141°; hydrogen bond N1-H···O17 2.09 Å,0.226
4,H25-N1-S2-O3 23°; N1-S2-C5-C6 169°; C13-C14-S15-O16 51°; C14-S15-N18-C19 -81°; S15-N18-C19-C20 164°; hydrogen bond N1-H···O17 2.13 Å,0.257

**NS(=O)(=O)[C@@H]1[C@@H]2CCOCCC[C@@H]2[C@@H]1S(=O)(=O)N[C@H]1C[C@H]1B(O)O**

conformer,shape,energy above the lowest (eV)
1,H25-N1-S2-O3 -46°; N1-S2-C5-C6 170°; C13-C14-S15-O16 170°; C14-S15-N18-C19 -174°; S15-N18-C19-C20 -153°,0.000
2,H25-N1-S2-O3 176°; N1-S2-C5-C6 164°; C13-C14-S15-O16 -59°; C14-S15-N18-C19 55°; S15-N18-C19-C20 70°; hydrogen bond N1-H···O16 2.13 Å,0.095
3,H25-N1-S2-O3 132°; N1-S2-C5-C6 50°; C13-C14-S15-O16 171°; C14-S15-N18-C19 -173°; S15-N18-C19-C20 85°; hydrogen bond N1-H···O23 1.97 Å; hydrogen bond O23-H···O3 1.98 Å,0.101
4,H25-N1-S2-O3 -123°; N1-S2-C5-C6 49°; C13-C14-S15-O16 170°; C14-S15-N18-C19 -167°; S15-N18-C19-C20 87°; hydrogen bond N1-H···O23 1.91 Å; hydrogen bond O23-H···O4 1.99 Å,0.169